## Computed conformers (gas phase, atoms numbered as in the SMILES, hydrogens last, ±0.4 kJ/mol)

### COC(=O)/C=C/C=C/C(=O)OC

conformer  shape                                                                                       ΔE (kJ/mol)
1          C1-O2-C3-O4 0°; O2-C3-C5-C6 180°; C5-C6-C7-C8 180°; C7-C8-C9-O10 0°; C8-C9-O11-C12 180°     0.00
2          C1-O2-C3-O4 0°; O2-C3-C5-C6 1°; C5-C6-C7-C8 -180°; C7-C8-C9-O10 1°; C8-C9-O11-C12 -180°     2.86
3          C1-O2-C3-O4 0°; O2-C3-C5-C6 -1°; C5-C6-C7-C8 -179°; C7-C8-C9-O10 -179°; C8-C9-O11-C12 180°  5.24

### COC(=O)/C=C\C=C/C(=O)OC

conformer  shape                                                                                       ΔE (kJ/mol)
1          C1-O2-C3-O4 -1°; O2-C3-C5-C6 180°; C5-C6-C7-C8 -180°; C7-C8-C9-O10 0°; C8-C9-O11-C12 180°   0.00
2          C1-O2-C3-O4 0°; O2-C3-C5-C6 -4°; C5-C6-C7-C8 -179°; C7-C8-C9-O10 -3°; C8-C9-O11-C12 -179°   7.90
3          C1-O2-C3-O4 0°; O2-C3-C5-C6 4°; C5-C6-C7-C8 -179°; C7-C8-C9-O10 -177°; C8-C9-O11-C12 180°   15.38
4          C1-O2-C3-O4 2°; O2-C3-C5-C6 169°; C5-C6-C7-C8 -53°; C7-C8-C9-O10 -16°; C8-C9-O11-C12 -179°  27.55
5          C1-O2-C3-O4 2°; O2-C3-C5-C6 32°; C5-C6-C7-C8 46°; C7-C8-C9-O10 -149°; C8-C9-O11-C12 -179°   28.29

### O=CNC(=O)NC(F)(F)F

conformer  shape                                                                                                 ΔE (kJ/mol)
1          O1-C2-N3-C4 0°; C2-N3-C4-O5 180°; N3-C4-N6-C7 180°; C4-N6-C7-F8 -61°; hydrogen bond N6-H···O1 1.89 Å  0.00
2          O1-C2-N3-C4 -178°; C2-N3-C4-O5 5°; N3-C4-N6-C7 27°; C4-N6-C7-F8 53°                                   14.59
3          O1-C2-N3-C4 -177°; C2-N3-C4-O5 2°; N3-C4-N6-C7 174°; C4-N6-C7-F8 64°                                  21.15
4          O1-C2-N3-C4 -174°; C2-N3-C4-O5 159°; N3-C4-N6-C7 -176°; C4-N6-C7-F8 59°                               28.42

### [N-]=[N+]=NCS

conformer  shape                               ΔE (kJ/mol)
1          N2-N3-C4-S5 -59°; N3-C4-S5-H8 -66°  0.00
2          N2-N3-C4-S5 60°; N3-C4-S5-H8 -80°   2.03
3          N2-N3-C4-S5 174°; N3-C4-S5-H8 69°   11.97
4          N2-N3-C4-S5 178°; N3-C4-S5-H8 178°  19.85